Computed bond lengths and angles (gas phase, atoms numbered as in the SMILES, hydrogens last)

CS[C@@H]1C[C@H](S(C)(=O)=O)CC[C@@H]1/N=N/c1cccnn1

bond: length (Å)
C1-S2: 1.801
S2-C3: 1.813
C3-C4: 1.527
C4-C5: 1.529
C5-S6: 1.789
S6-C7: 1.768
S6=O8: 1.435
S6=O9: 1.435
C5-C10: 1.524
C10-C11: 1.526
C11-C12: 1.528
C12-N13: 1.463
N13=N14: 1.244
N14-C15: 1.433
C15:C16: 1.397
C16:C17: 1.374
C17:C18: 1.396
C18:N19: 1.330
N19:N20: 1.332
C12-C3: 1.531
N20:C15: 1.325
C1-H21: 1.089
C1-H22: 1.088
C1-H23: 1.087
C3-H24: 1.095
C4-H25: 1.089
C4-H26: 1.091
C5-H27: 1.094
C7-H28: 1.085
C7-H29: 1.088
C7-H30: 1.087
C10-H31: 1.090
C10-H32: 1.090
C11-H33: 1.093
C11-H34: 1.090
C12-H35: 1.092
C16-H36: 1.079
C17-H37: 1.080
C18-H38: 1.081

angle: value (degrees)
C1-S2-C3: 100.7
S2-C3-C4: 106.8
S2-C3-C12: 113.3
C4-C3-C12: 112.2
C3-C4-C5: 110.5
C4-C5-S6: 107.2
C4-C5-C10: 111.3
S6-C5-C10: 112.1
C5-S6-C7: 104.6
C5-S6-O8: 107.6
C5-S6-O9: 108.3
C7-S6-O8: 107.5
C7-S6-O9: 108.0
O8-S6-O9: 119.9

CS[C@@H]1C[C@@H](S(N)(=O)=O)C[C@H]([C@@H](C)CF)S[C@@H](F)O1

bond: length (Å)
C1-S2: 1.801
S2-C3: 1.800
C3-C4: 1.528
C4-C5: 1.533
C5-S6: 1.785
S6-N7: 1.640
S6=O8: 1.430
S6=O9: 1.431
C5-C10: 1.532
C10-C11: 1.530
C11-C12: 1.538
C12-C13: 1.530
C12-C14: 1.516
C14-F15: 1.391
C11-S16: 1.835
S16-C17: 1.819
C17-F18: 1.376
C17-O19: 1.371
O19-C3: 1.437
C1-H20: 1.088
C1-H21: 1.086
C1-H22: 1.087
C3-H23: 1.089
C4-H24: 1.087
C4-H25: 1.090
C5-H26: 1.092
N7-H27: 1.009
N7-H28: 1.009
C10-H29: 1.090
C10-H30: 1.090
C11-H31: 1.093
C12-H32: 1.093
C13-H33: 1.090
C13-H34: 1.088
C13-H35: 1.090
C14-H36: 1.089
C14-H37: 1.090
C17-H38: 1.088

angle: value (degrees)
C1-S2-C3: 98.5
S2-C3-C4: 109.6
S2-C3-O19: 106.2
C4-C3-O19: 113.2
C3-C4-C5: 113.1
C4-C5-S6: 111.2
C4-C5-C10: 113.4
S6-C5-C10: 106.4
C5-S6-N7: 103.2
C5-S6-O8: 108.4
C5-S6-O9: 106.9
N7-S6-O8: 107.0
N7-S6-O9: 108.5
O8-S6-O9: 121.3